**Calculated proton affinity by substituent (isolated molecules, 298.15 K, ±0.5 kcal/mol)**

substituent,molecule,product,proton affinity (kcal/mol)
cyano,N#CN1CCOC([N+](=O)[O-])C1,N#C[NH+]1CCOC([N+](=O)[O-])C1,185.3
trifluoromethyl,O=[N+]([O-])C1CN(C(F)(F)F)CCO1,O=[N+]([O-])C1C[NH+](C(F)(F)F)CCO1,196.7
fluoro,O=[N+]([O-])C1CN(F)CCO1,O=[N+]([O-])C1C[NH+](F)CCO1,199.1
methylthio,CSN1CCOC([N+](=O)[O-])C1,CS[NH+]1CCOC([N+](=O)[O-])C1,211.8
vinyl,C=CN1CCOC([N+](=O)[O-])C1,C=C[NH+]1CCOC([N+](=O)[O-])C1,212.8
acetamido,CC(=O)NN1CCOC([N+](=O)[O-])C1,CC(=O)N[NH+]1CCOC([N+](=O)[O-])C1,212.9
methyl,CN1CCOC([N+](=O)[O-])C1,C[NH+]1CCOC([N+](=O)[O-])C1,218.7
cyclopropyl,O=[N+]([O-])C1CN(C2CC2)CCO1,O=[N+]([O-])C1C[NH+](C2CC2)CCO1,219.3